## Bonds broken and formed, calculated (isolated molecules, 298.15 K, bond dissociation enthalpies in kcal/mol, from a machine-learned potential, ±0.6 kcal/mol)

C=CCC(=O)N=Cc1ccncc1 + S (hydrogen sulfide) -> C=CCS + O=CN=Cc1ccncc1; broken C-C in C=CCC(=O)N=Cc1ccncc1 50.4, S-H in S (hydrogen sulfide) 90.9; formed C-S in C=CCS 60.4, C-H in O=CN=Cc1ccncc1 70.0; ΔH 141.3 - 130.4 = 10.9 kcal/mol

C=CCCC(=O)N=C + BrBr (bromine) -> C=CCBr + C=NC(=O)CBr; broken C-C in C=CCCC(=O)N=C 70.1, Br-Br in BrBr (bromine) 46.0; formed C-Br in C=CCBr 56.1, C-Br in C=NC(=O)CBr 62.6; ΔH 116.1 - 118.7 = -2.6 kcal/mol

C=CCCC(=O)N=Cc1ccc(N)cc1 + OO (hydrogen peroxide) -> Nc1ccc(C=NO)cc1 + C=CCCC(=O)O; broken N-C in C=CCCC(=O)N=Cc1ccc(N)cc1 79.6, O-O in OO (hydrogen peroxide) 50.1; formed N-O in Nc1ccc(C=NO)cc1 62.4, C-O in C=CCCC(=O)O 109.4; ΔH 129.7 - 171.8 = -42.1 kcal/mol